## Conformers (calculated, gas phase, atoms numbered as in the SMILES, hydrogens last, machine-learned potential, ±0.004 eV)

### C[C@H](CC(=O)O[C@@H]1CCCN[C@H]1N(C)C)[C@@H]1CCCN[C@H]1C#N

conformer: shape, energy above the lowest (eV)
1: C1-C2-C3-C4 71°; C2-C3-C4-O5 17°; C3-C4-O6-C7 -176°; C4-O6-C7-C8 -157°; N11-C12-N13-C14 -47°; O6 on C7 axial; N13 on C12 axial; C2 on C16 equatorial; C22 on C21 equatorial, 0.000
2: C1-C2-C3-C4 -67°; C2-C3-C4-O5 -4°; C3-C4-O6-C7 178°; C4-O6-C7-C8 -86°; N11-C12-N13-C14 -48°; O6 on C7 axial; N13 on C12 axial; C2 on C16 equatorial; C22 on C21 equatorial, 0.068
3: C1-C2-C3-C4 68°; C2-C3-C4-O5 14°; C3-C4-O6-C7 -169°; C4-O6-C7-C8 -143°; N11-C12-N13-C14 -73°, 0.179
4: C1-C2-C3-C4 64°; C2-C3-C4-O5 27°; C3-C4-O6-C7 -178°; C4-O6-C7-C8 -151°; N11-C12-N13-C14 -58°, 0.186
5: C1-C2-C3-C4 68°; C2-C3-C4-O5 18°; C3-C4-O6-C7 -178°; C4-O6-C7-C8 -153°; N11-C12-N13-C14 179°, 0.204

### COc1nnn(/C=C\C[C@H]2Oc3ncoc3CS2)n1

1: C1-O2-C3-N4 0°; N5-N6-C7-C8 172°; C7-C8-C9-C10 87°; C8-C9-C10-O11 56°, 0.000
2: C1-O2-C3-N4 -1°; N5-N6-C7-C8 168°; C7-C8-C9-C10 90°; C8-C9-C10-O11 54°, 0.000
3: C1-O2-C3-N4 175°; N5-N6-C7-C8 165°; C7-C8-C9-C10 -106°; C8-C9-C10-O11 48°, 0.001
4: C1-O2-C3-N4 0°; N5-N6-C7-C8 176°; C7-C8-C9-C10 -128°; C8-C9-C10-O11 -64°, 0.017
5: C1-O2-C3-N4 -178°; N5-N6-C7-C8 -179°; C7-C8-C9-C10 -116°; C8-C9-C10-O11 -64°, 0.031

### C[C@H](Cc1ccc(N)cc1)OC(=O)CCC(=O)O

1: C1-C2-C3-C4 180°; C2-C3-C4-C5 -53°; C6-C7-N8-H27 29°; C1-C2-O11-C12 -90°; C2-O11-C12-O13 3°, 0.000
2: C1-C2-C3-C4 70°; C2-C3-C4-C5 76°; C6-C7-N8-H27 156°; C1-C2-O11-C12 -157°; C2-O11-C12-O13 3°, 0.016
3: C1-C2-C3-C4 70°; C2-C3-C4-C5 -104°; C6-C7-N8-H27 27°; C1-C2-O11-C12 -157°; C2-O11-C12-O13 3°, 0.019
4: C1-C2-C3-C4 177°; C2-C3-C4-C5 -85°; C6-C7-N8-H27 -27°; C1-C2-O11-C12 -86°; C2-O11-C12-O13 0°, 0.032
5: C1-C2-C3-C4 -177°; C2-C3-C4-C5 -82°; C6-C7-N8-H27 28°; C1-C2-O11-C12 -136°; C2-O11-C12-O13 9°, 0.064